Bond strengths (calculated, isolated molecules, 298.15 K, some bonds left out, ±2 kJ/mol):

CC(=O)OCN(C)C(=O)CC(N)=O

bond: radicals formed; bond dissociation enthalpy (kJ/mol)
N-H: CC(=O)OCN(C)C(=O)CC([NH])=O + [H]; 477
C-N: CC(=O)OCN(C)C(=O)C[C]=O + [NH2]; 417
C-O: C[C]=O + CN(C[O])C(=O)CC(N)=O; 412
C-H: CC(=O)O[CH]N(C)C(=O)CC(N)=O + [H]; 395
C-C: [CH3] + CN(CO[C]=O)C(=O)CC(N)=O; 394
C-H: [CH2]N(COC(C)=O)C(=O)CC(N)=O + [H]; 393
C-N: C[N]COC(C)=O + NC(=O)C[C]=O; 390
C-H: CC(=O)OCN(C)C(=O)[CH]C(N)=O + [H]; 389
C-N: [CH2]OC(C)=O + C[N]C(=O)CC(N)=O; 385
C-N: CC(=O)OC[N]C(=O)CC(N)=O + [CH3]; 384
C-C: [CH2]C(=O)N(C)COC(C)=O + N[C]=O; 356
C-C: CC(=O)OCN(C)[C]=O + [CH2]C(N)=O; 352
C-O: CC([O])=O + [CH2]N(C)C(=O)CC(N)=O; 346

CC(=O)OCN(C)C(=O)CC1CC1

C-H: CC(=O)OCN(C)C(=O)CC1[CH]C1 + [H]; 455
C-H: CC(=O)OCN(C)C(=O)C[C]1CC1 + [H]; 441
C-O: C[C]=O + CN(C[O])C(=O)CC1CC1; 414
C-H: [CH2]C(=O)OCN(C)C(=O)CC1CC1 + [H]; 412
C-H: CC(=O)O[CH]N(C)C(=O)CC1CC1 + [H]; 407
C-C: [CH2]C(=O)N(C)COC(C)=O + [CH]1CC1; 397
C-C: [CH3] + CN(CO[C]=O)C(=O)CC1CC1; 393
C-H: [CH2]N(COC(C)=O)C(=O)CC1CC1 + [H]; 391
C-N: [CH2]OC(C)=O + C[N]C(=O)CC1CC1; 382
C-N: C[N]COC(C)=O + O=[C]CC1CC1; 381
C-H: CC(=O)OCN(C)C(=O)[CH]C1CC1 + [H]; 380
C-N: CC(=O)OC[N]C(=O)CC1CC1 + [CH3]; 376
C-O: CC([O])=O + [CH2]N(C)C(=O)CC1CC1; 353
C-C: CC(=O)OCN(C)[C]=O + [CH2]C1CC1; 347

CC(=O)OCN(C)C(=O)CC=O

C-O: C[C]=O + CN(C[O])C(=O)CC=O; 413
C-H: [CH2]C(=O)OCN(C)C(=O)CC=O + [H]; 408
C-H: CC(=O)O[CH]N(C)C(=O)CC=O + [H]; 398
C-C: [CH3] + CN(CO[C]=O)C(=O)CC=O; 394
C-H: [CH2]N(COC(C)=O)C(=O)CC=O + [H]; 393
C-N: C[N]COC(C)=O + O=[C]CC=O; 386
C-N: [CH2]OC(C)=O + C[N]C(=O)CC=O; 385
C-H: CC(=O)OCN(C)C(=O)[CH]C=O + [H]; 380
C-N: CC(=O)OC[N]C(=O)CC=O + [CH3]; 377
C-H: CC(=O)OCN(C)C(=O)C[C]=O + [H]; 367
C-O: CC([O])=O + [CH2]N(C)C(=O)CC=O; 347
C-C: [CH2]C(=O)N(C)COC(C)=O + [CH]=O; 330
C-C: CC(=O)OCN(C)[C]=O + [CH2]C=O; 325

CC(=O)OCN(C)C(=O)CCN

N-H: CC(=O)OCN(C)C(=O)CC[NH] + [H]; 425
C-O: C[C]=O + CN(C[O])C(=O)CCN; 413
C-H: [CH2]C(=O)OCN(C)C(=O)CCN + [H]; 412
C-H: CC(=O)O[CH]N(C)C(=O)CCN + [H]; 402
C-H: CC(=O)OCN(C)C(=O)[CH]CN + [H]; 400
C-H: [CH2]N(COC(C)=O)C(=O)CCN + [H]; 398
C-C: [CH3] + CN(CO[C]=O)C(=O)CCN; 393
C-H: CC(=O)OCN(C)C(=O)C[CH]N + [H]; 387
C-N: C[N]COC(C)=O + NCC[C]=O; 386
C-N: [CH2]OC(C)=O + C[N]C(=O)CCN; 385
C-N: CC(=O)OC[N]C(=O)CCN + [CH3]; 384
C-C: CC(=O)OCN(C)[C]=O + [CH2]CN; 370
C-N: [CH2]CC(=O)N(C)COC(C)=O + [NH2]; 366
C-O: CC([O])=O + [CH2]N(C)C(=O)CCN; 347
C-C: [CH2]C(=O)N(C)COC(C)=O + [CH2]N; 340

CC(=O)OCN(C)C(=O)CCc1ccccc1

C-H: CC(=O)OCN(C)C(=O)CCc1cc[c]cc1 + [H]; 472
C-H: CC(=O)OCN(C)C(=O)CCc1[c]cccc1 + [H]; 468
C-H: CC(=O)OCN(C)C(=O)CCc1c[c]ccc1 + [H]; 466
C-C: [CH2]CC(=O)N(C)COC(C)=O + [c]1ccccc1; 435
C-H: [CH2]C(=O)OCN(C)C(=O)CCc1ccccc1 + [H]; 415
C-O: C[C]=O + CN(C[O])C(=O)CCc1ccccc1; 415
C-H: CC(=O)O[CH]N(C)C(=O)CCc1ccccc1 + [H]; 406
C-H: CC(=O)OCN(C)C(=O)[CH]Cc1ccccc1 + [H]; 400
C-C: [CH3] + CN(CO[C]=O)C(=O)CCc1ccccc1; 392
C-H: [CH2]N(COC(C)=O)C(=O)CCc1ccccc1 + [H]; 392
C-N: C[N]COC(C)=O + O=[C]CCc1ccccc1; 386
C-N: [CH2]OC(C)=O + C[N]C(=O)CCc1ccccc1; 383
C-N: CC(=O)OC[N]C(=O)CCc1ccccc1 + [CH3]; 379
C-H: CC(=O)OCN(C)C(=O)C[CH]c1ccccc1 + [H]; 377
C-C: CC(=O)OCN(C)[C]=O + [CH2]Cc1ccccc1; 369
C-O: CC([O])=O + [CH2]N(C)C(=O)CCc1ccccc1; 352
C-C: [CH2]C(=O)N(C)COC(C)=O + [CH2]c1ccccc1; 317

CC(=O)OCN(C)C(=O)CCl

C-O: C[C]=O + CN(C[O])C(=O)CCl; 421
C-H: [CH2]C(=O)OCN(C)C(=O)CCl + [H]; 416
C-H: CC(=O)O[CH]N(C)C(=O)CCl + [H]; 412
C-C: [CH3] + CN(CO[C]=O)C(=O)CCl; 398
C-H: [CH2]N(COC(C)=O)C(=O)CCl + [H]; 397
C-H: CC(=O)OCN(C)C(=O)[CH]Cl + [H]; 395
C-N: [CH2]OC(C)=O + C[N]C(=O)CCl; 389
C-N: CC(=O)OC[N]C(=O)CCl + [CH3]; 388
C-N: C[N]COC(C)=O + O=[C]CCl; 388
C-O: CC([O])=O + [CH2]N(C)C(=O)CCl; 356
C-C: CC(=O)OCN(C)[C]=O + [CH2]Cl; 349
C-Cl: [CH2]C(=O)N(C)COC(C)=O + [Cl]; 334

CC(=O)OCN(C)C(=O)CF

C-F: [CH2]C(=O)N(C)COC(C)=O + [F]; 448
C-O: C[C]=O + CN(C[O])C(=O)CF; 421
C-H: CC(=O)O[CH]N(C)C(=O)CF + [H]; 412
C-H: [CH2]C(=O)OCN(C)C(=O)CF + [H]; 412
C-H: CC(=O)OCN(C)C(=O)[CH]F + [H]; 399
C-H: [CH2]N(COC(C)=O)C(=O)CF + [H]; 398
C-C: [CH3] + CN(CO[C]=O)C(=O)CF; 397
C-N: CC(=O)OC[N]C(=O)CF + [CH3]; 391
C-N: [CH2]OC(C)=O + C[N]C(=O)CF; 390
C-N: C[N]COC(C)=O + O=[C]CF; 389
C-C: CC(=O)OCN(C)[C]=O + [CH2]F; 359
C-O: CC([O])=O + [CH2]N(C)C(=O)CF; 356

CC(=O)OCN(C)C(=O)CN

N-H: CC(=O)OCN(C)C(=O)C[NH] + [H]; 421
C-O: C[C]=O + CN(C[O])C(=O)CN; 416
C-H: [CH2]C(=O)OCN(C)C(=O)CN + [H]; 413
C-H: CC(=O)O[CH]N(C)C(=O)CN + [H]; 405
C-C: [CH3] + CN(CO[C]=O)C(=O)CN; 395
C-H: [CH2]N(COC(C)=O)C(=O)CN + [H]; 394
C-N: [CH2]OC(C)=O + C[N]C(=O)CN; 384
C-N: C[N]COC(C)=O + NC[C]=O; 382
C-N: CC(=O)OC[N]C(=O)CN + [CH3]; 380
C-N: [CH2]C(=O)N(C)COC(C)=O + [NH2]; 350
C-O: CC([O])=O + [CH2]N(C)C(=O)CN; 349
C-H: CC(=O)OCN(C)C(=O)[CH]N + [H]; 341
C-C: CC(=O)OCN(C)[C]=O + [CH2]N; 335